## Bond dissociation enthalpies, calculated (gas phase, 298.15 K, some bonds left out, ±0.4 kcal/mol)

### [SiH3]C=C=Cc1ccncc1

bond: radicals formed; bond dissociation enthalpy (kcal/mol)
- C-Si: [SiH3] + [CH]=C=Cc1ccncc1; 73.7
- C-C: [CH]=C=C[SiH3] + [c]1ccncc1; 96.2
- Si-H: [SiH2]C=C=Cc1ccncc1 + [H]; 90.5
- C-H: [SiH3][C]=C=Cc1ccncc1 + [H]; 78.5
- C-H: [SiH3]C=C=[C]c1ccncc1 + [H]; 88.0
- C-H: [SiH3]C=C=Cc1[c]cncc1 + [H]; 113.5
- C-H: [SiH3]C=C=Cc1c[c]ncc1 + [H]; 107.3

### C=CCC=C=O

- C-C: [CH]=C + [CH2]C=C=O; 88.9
- C-C: [CH2]C=C + [CH]=C=O; 77.2
- C-H: [CH]=CCC=C=O + [H]; 111.3
- C-H: C=[C]CC=C=O + [H]; 108.1
- C-H: C=C[CH]C=C=O + [H]; 77.4
- C-H: C=CC[C]=C=O + [H]; 101.4

### CC#CC=C=O

- C-C: [CH3] + [C]#CC=C=O; 116.4
- C-C: [C]#CC + [CH]=C=O; 128.1
- C-H: [CH2]C#CC=C=O + [H]; 88.4
- C-H: CC#C[C]=C=O + [H]; 91.9

### CC(=O)C=C=O

- C-C: [CH3] + O=[C]C=C=O; 84.2
- C-C: C[C]=O + [CH]=C=O; 92.0
- C-H: [CH2]C(=O)C=C=O + [H]; 96.9
- C-H: CC(=O)[C]=C=O + [H]; 106.8

### CC(=O)CC=C=O

- C-C: [CH3] + O=[C]CC=C=O; 86.0
- C-C: C[C]=O + [CH2]C=C=O; 73.0
- C-C: [CH2]C(C)=O + [CH]=C=O; 87.3
- C-H: [CH2]C(=O)CC=C=O + [H]; 97.9
- C-H: CC(=O)[CH]C=C=O + [H]; 80.3
- C-H: CC(=O)C[C]=C=O + [H]; 103.3

### CC(=O)NC=C=O

- C-C: [CH3] + O=[C]NC=C=O; 92.0
- C-N: C[C]=O + [NH]C=C=O; 78.7
- C-N: CC([NH])=O + [CH]=C=O; 93.9
- C-H: CC(=O)N[C]=C=O + [H]; 90.9

### CC(=O)OC=C=O

- C-C: [CH3] + O=[C]OC=C=O; 98.0
- C-O: C[C]=O + [O]C=C=O; 67.5
- C-O: CC([O])=O + [CH]=C=O; 82.2
- C-H: [CH2]C(=O)OC=C=O + [H]; 101.1
- C-H: CC(=O)O[C]=C=O + [H]; 99.8